Geometry (computed, gas phase, Å, at the energy minimum):

50
C19H26O4S
C 0.3451 -4.1774 -1.4977
C -0.2188 -3.3168 -0.5580
H 0.7648 1.4654 -0.6679
H 0.0071 6.1341 -2.4587
C 1.6512 -3.7916 0.8900
C -0.1899 6.2392 -1.3888
C -0.4367 1.0437 2.6102
H 0.2754 1.7244 3.0799
C 0.0757 0.6191 1.2393
H 2.3800 4.9567 -0.0732
C -0.9103 -0.3571 0.5855
H 0.2749 -0.6800 3.6825
C 0.3001 -3.1773 -4.0778
H -1.3754 1.5947 2.4885
H 1.0154 0.0736 1.3874
H -1.0594 0.1428 4.4717
H -2.6283 -0.6677 2.7448
H -1.8570 0.1593 0.4014
C 0.1176 3.0472 0.5191
C 0.3863 4.1321 -0.4686
S -0.4840 -4.3785 -3.0438
H -0.1828 -3.2580 -5.0492
C 0.4439 -3.1256 0.6519
C 1.5351 -4.8523 -1.2741
H -1.5041 4.4931 -1.5290
O -0.1616 -5.6739 -3.5639
O -0.0007 -2.3432 1.6640
C -0.8353 4.9833 -0.8247
H -0.7864 7.1368 -1.2322
C -1.1924 -1.5672 1.4674
C 1.3294 5.2145 0.0517
H 0.8029 3.7032 -1.3834
H 1.3574 -3.4137 -4.1539
H -0.2950 3.3683 1.4713
H -1.7853 -2.0337 3.4681
H 1.1394 5.4015 1.1144
C -1.6506 -1.1447 2.8521
H 1.9230 -5.5305 -2.0195
C 2.1858 -4.6466 -0.0593
H -1.3958 5.2141 0.0834
O -1.8501 -3.9767 -2.8725
C -0.6737 -0.1709 3.5014
H -1.9547 -2.2047 1.0129
H -0.5272 -0.6752 -0.3856
H 2.1442 -3.6317 1.8383
H 0.1445 -2.1896 -3.6534
H 3.1119 -5.1626 0.1499
C 0.3519 1.7530 0.2967
H -1.1606 -2.8443 -0.7888
O 1.0532 6.3914 -0.7001

Structure: CS(=O)(=O)c1cccc(O[C@H]2CCC[C@H](/C=C/[C@H]3CCOC3)C2)c1

50
C19H26O4S
C 1.8928 1.9069 -1.3682
C 1.2246 -1.5178 -2.4134
H -2.2366 4.0129 1.3696
C 1.6673 -0.6097 -1.2410
H 2.3978 2.7518 -1.8268
C -0.0726 3.9033 1.2923
O -1.7273 1.5428 0.9514
C 1.0382 3.5825 0.2973
H -1.6030 -2.7835 3.8345
C -1.6866 2.5436 -0.0864
H -1.5308 4.6595 -0.1081
O 0.8383 -2.4954 2.5037
H -3.3170 -1.8624 -1.6358
C -1.3541 -3.6640 3.2490
H -2.2427 -4.1260 2.8286
H -0.7972 -4.3799 3.8501
S -0.2760 -3.1948 1.9314
C -2.7114 -1.5427 -0.7999
H 2.0063 3.5754 0.8007
C -2.6408 -0.1888 -0.4870
C 0.8019 2.2374 -0.3884
H -0.0458 3.1787 2.1079
H 1.7536 -3.4498 -0.7316
C 2.6918 -1.5025 -0.4965
H 0.0882 4.8872 1.7342
C 2.5504 -2.8536 -1.1891
H -0.5829 3.0211 -1.8496
H 3.0687 0.5630 -2.4485
C -0.5677 2.2478 -1.0758
C -1.4482 3.8596 0.6323
H 2.4915 -1.5563 0.5719
C -1.8517 0.2431 0.5799
H 3.4660 -3.4384 -1.2103
C -2.0021 -2.4824 -0.0617
C -1.1450 -0.6884 1.3370
C 2.2648 0.6736 -1.7262
H 1.0840 4.3631 -0.4703
H 0.7787 1.4667 0.3869
C -1.2285 -2.0336 1.0037
H 1.1640 -0.9930 -3.3649
H 0.2500 -1.9672 -2.1881
H -2.0169 -3.5322 -0.3147
H 0.8105 -0.4077 -0.6007
H -3.1895 0.5279 -1.0802
H -0.5062 -0.3547 2.1427
H 3.6982 -1.1114 -0.6436
H -0.7376 1.2959 -1.5810
O 2.2073 -2.5294 -2.5311
H -2.6545 2.5707 -0.5941
O -0.0622 -4.3488 1.1078

Structure: CS(=O)(=O)c1cccc(O[C@H]2CCC[C@H](/C=C\[C@@H]3CCOC3)C2)c1